**Calculated enthalpies of homolysis (gas phase, 298.15 K, from a machine-learned potential, ±0.7 kcal/mol)**

CP(CNOC=NO)c1c(F)cc(Cl)c2nccnc12:

| bond | radicals formed | enthalpy of homolysis (kcal/mol) |
| --- | --- | --- |
| C-F | CP(CNOC=NO)c1[c]cc(Cl)c2nccnc12 + [F] (fluorine atom) | 121.9 |
| C-H | CP(CNOC=NO)c1c(F)[c]c(Cl)c2nccnc12 + [H] (hydrogen atom) | 116.5 |
| C-H | CP(CNO[C]=NO)c1c(F)cc(Cl)c2nccnc12 + [H] (hydrogen atom) | 109.1 |
| C-H | CP(CNOC=NO)c1c(F)cc(Cl)c2n[c]cnc12 + [H] (hydrogen atom) | 107.0 |
| C-H | CP(CNOC=NO)c1c(F)cc(Cl)c2nc[c]nc12 + [H] (hydrogen atom) | 106.3 |
| C-H | [CH2]P(CNOC=NO)c1c(F)cc(Cl)c2nccnc12 + [H] (hydrogen atom) | 97.9 |
| C-Cl | CP(CNOC=NO)c1c(F)c[c]c2nccnc12 + [Cl] (chlorine atom) | 97.0 |
| C-P | C[P]CNOC=NO + Fc1[c]c2nccnc2c(Cl)c1 | 93.1 |
| C-H | CP([CH]NOC=NO)c1c(F)cc(Cl)c2nccnc12 + [H] (hydrogen atom) | 91.6 |
| O-H | CP(CNOC=N[O])c1c(F)cc(Cl)c2nccnc12 + [H] (hydrogen atom) | 88.6 |
| N-H | CP(C[N]OC=NO)c1c(F)cc(Cl)c2nccnc12 + [H] (hydrogen atom) | 82.3 |
| C-P | [CH3] (methyl radical) + ON=CONC[P]c1c(F)cc(Cl)c2nccnc12 | 72.5 |
| C-N | [CH2]P(C)c1c(F)cc(Cl)c2nccnc12 + [NH]OC=NO | 69.6 |
| C-O | CP(CN[O])c1c(F)cc(Cl)c2nccnc12 + [CH]=NO | 69.0 |
| C-P | C[P]c1c(F)cc(Cl)c2nccnc12 + [CH2]NOC=NO | 67.7 |
| N-O | CP(CNOC=[N])c1c(F)cc(Cl)c2nccnc12 + [OH] (hydroxyl radical) | 64.9 |
| N-O | CP(C[NH])c1c(F)cc(Cl)c2nccnc12 + [O]C=NO | 28.1 |

CP(CO)C12NCCC1CNCN2:

| bond | radicals formed | enthalpy of homolysis (kcal/mol) |
| --- | --- | --- |
| O-H | CP(C[O])C12NCCC1CNCN2 + [H] (hydrogen atom) | 100.1 |
| N-H | CP(CO)C12[N]CNCC1CCN2 + [H] (hydrogen atom) | 98.5 |
| C-H | [CH2]P(CO)C12NCCC1CNCN2 + [H] (hydrogen atom) | 97.4 |
| C-H | CP(CO)C12NC[CH]C1CNCN2 + [H] (hydrogen atom) | 96.4 |
| N-H | CP(CO)C12NCCC1C[N]CN2 + [H] (hydrogen atom) | 96.2 |
| C-H | CP(CO)C12NCC[C]1CNCN2 + [H] (hydrogen atom) | 95.7 |
| C-H | CP(CO)C12NCCC1[CH]NCN2 + [H] (hydrogen atom) | 92.7 |
| C-H | CP(CO)C12N[CH]NCC1CCN2 + [H] (hydrogen atom) | 90.4 |
| C-H | CP(CO)C12N[CH]CC1CNCN2 + [H] (hydrogen atom) | 90.3 |
| C-O | [CH2]P(C)C12NCCC1CNCN2 + [OH] (hydroxyl radical) | 89.8 |
| N-H | CP(CO)C12[N]CCC1CNCN2 + [H] (hydrogen atom) | 89.7 |
| C-H | CP([CH]O)C12NCCC1CNCN2 + [H] (hydrogen atom) | 85.9 |
| C-P | [CH3] (methyl radical) + OC[P]C12NCCC1CNCN2 | 73.2 |
| C-P | C[P]C12NCCC1CNCN2 + [CH2]O | 72.7 |
| C-P | C[P]CO + C1CC2CNCN[C]2N1 | 66.3 |

CP(CO)OC(=O)OC(CCO)c1cnc(SB(O)O)o1:

| bond | radicals formed | enthalpy of homolysis (kcal/mol) |
| --- | --- | --- |
| B-O | CP(CO)OC(=O)OC(CCO)c1cnc(S[B]O)o1 + [OH] (hydroxyl radical) | 144.3 |
| C-H | CP(CO)OC(=O)OC(CCO)c1[c]nc(SB(O)O)o1 + [H] (hydrogen atom) | 120.4 |
| O-H | CP(CO)OC(=O)OC(CCO)c1cnc(SB([O])O)o1 + [H] (hydrogen atom) | 114.1 |
| C-C | CP(CO)OC(=O)O[CH]CCO + OB(O)Sc1nc[c]o1 | 111.0 |
| O-H | CP(CO)OC(=O)OC(CC[O])c1cnc(SB(O)O)o1 + [H] (hydrogen atom) | 105.8 |
| C-H | CP(CO)OC(=O)OC([CH]CO)c1cnc(SB(O)O)o1 + [H] (hydrogen atom) | 102.4 |
| C-O | CP(CO)O[C]=O + [O]C(CCO)c1cnc(SB(O)O)o1 | 101.2 |
| C-S | CP(CO)OC(=O)OC(CCO)c1cn[c]o1 + OB(O)[S] | 98.7 |
| C-H | [CH2]P(CO)OC(=O)OC(CCO)c1cnc(SB(O)O)o1 + [H] (hydrogen atom) | 97.9 |
| O-H | CP(C[O])OC(=O)OC(CCO)c1cnc(SB(O)O)o1 + [H] (hydrogen atom) | 97.8 |
| C-H | CP(CO)OC(=O)OC(C[CH]O)c1cnc(SB(O)O)o1 + [H] (hydrogen atom) | 95.3 |
| B-S | CP(CO)OC(=O)OC(CCO)c1cnc([S])o1 + O[B]O | 95.0 |
| C-O | [CH2]CC(OC(=O)OP(C)CO)c1cnc(SB(O)O)o1 + [OH] (hydroxyl radical) | 94.9 |
| C-H | CP(CO)OC(=O)O[C](CCO)c1cnc(SB(O)O)o1 + [H] (hydrogen atom) | 90.0 |
| C-C | [CH2]C(OC(=O)OP(C)CO)c1cnc(SB(O)O)o1 + [CH2]O | 89.5 |
| O-P | C[P]CO + [O]C(=O)OC(CCO)c1cnc(SB(O)O)o1 | 89.3 |
| C-O | [CH2]P(C)OC(=O)OC(CCO)c1cnc(SB(O)O)o1 + [OH] (hydroxyl radical) | 87.3 |
| C-H | CP([CH]O)OC(=O)OC(CCO)c1cnc(SB(O)O)o1 + [H] (hydrogen atom) | 84.7 |
| C-C | CP(CO)OC(=O)O[CH]c1cnc(SB(O)O)o1 + [CH2]CO | 81.0 |
| C-P | [CH3] (methyl radical) + O=C(O[P]CO)OC(CCO)c1cnc(SB(O)O)o1 | 76.3 |
| C-O | CP(CO)OC([O])=O + OCC[CH]c1cnc(SB(O)O)o1 | 72.7 |
| C-O | CP([O])CO + O=[C]OC(CCO)c1cnc(SB(O)O)o1 | 70.0 |
| C-P | C[P]OC(=O)OC(CCO)c1cnc(SB(O)O)o1 + [CH2]O | 66.6 |

CP(CO)c1nn[nH]n1:

| bond | radicals formed | enthalpy of homolysis (kcal/mol) |
| --- | --- | --- |
| N-H | CP(CO)C1=N[N]N=N1 + [H] (hydrogen atom) | 103.4 |
| O-H | CP(C[O])c1nn[nH]n1 + [H] (hydrogen atom) | 101.5 |
| C-H | [CH2]P(CO)c1nn[nH]n1 + [H] (hydrogen atom) | 99.8 |
| C-P | C[P]CO + [c]1nn[nH]n1 | 99.1 |
| C-H | CP([CH]O)c1nn[nH]n1 + [H] (hydrogen atom) | 92.5 |
| C-O | [CH2]P(C)c1nn[nH]n1 + [OH] (hydroxyl radical) | 90.9 |
| C-P | [CH3] (methyl radical) + OC[P]c1nn[nH]n1 | 73.8 |
| C-P | C[P]c1nn[nH]n1 + [CH2]O | 68.3 |

CP(COCCCc1ccc([Si](C)(C)C)cc1)c1ccc[nH]1:

| bond | radicals formed | enthalpy of homolysis (kcal/mol) |
| --- | --- | --- |
| C-H | CP(COCCCc1ccc([Si](C)(C)C)cc1)c1c[c]c[nH]1 + [H] (hydrogen atom) | 119.2 |
| C-H | CP(COCCCc1ccc([Si](C)(C)C)cc1)c1[c]cc[nH]1 + [H] (hydrogen atom) | 119.2 |
| C-H | CP(COCCCc1ccc([Si](C)(C)C)cc1)c1cc[c][nH]1 + [H] (hydrogen atom) | 118.4 |
| C-H | CP(COCCCc1[c]cc([Si](C)(C)C)cc1)c1ccc[nH]1 + [H] (hydrogen atom) | 111.7 |
| C-H | CP(COCCCc1c[c]c([Si](C)(C)C)cc1)c1ccc[nH]1 + [H] (hydrogen atom) | 110.6 |
| C-C | [CH2]CCOCP(C)c1ccc[nH]1 + C[Si](C)(C)c1cc[c]cc1 | 106.3 |
| C-Si | CP(COCCCc1cc[c]cc1)c1ccc[nH]1 + C[Si](C)C | 106.2 |
| C-P | C[P]COCCCc1ccc([Si](C)(C)C)cc1 + [c]1ccc[nH]1 | 102.2 |
| C-H | [CH2][Si](C)(C)c1ccc(CCCOCP(C)c2ccc[nH]2)cc1 + [H] (hydrogen atom) | 101.3 |
| C-H | CP(COC[CH]Cc1ccc([Si](C)(C)C)cc1)c1ccc[nH]1 + [H] (hydrogen atom) | 99.5 |
| C-H | [CH2]P(COCCCc1ccc([Si](C)(C)C)cc1)c1ccc[nH]1 + [H] (hydrogen atom) | 97.8 |
| N-H | CP(COCCCc1ccc([Si](C)(C)C)cc1)C1=CC=C[N]1 + [H] (hydrogen atom) | 97.1 |
| C-H | CP(CO[CH]CCc1ccc([Si](C)(C)C)cc1)c1ccc[nH]1 + [H] (hydrogen atom) | 94.8 |
| C-H | CP([CH]OCCCc1ccc([Si](C)(C)C)cc1)c1ccc[nH]1 + [H] (hydrogen atom) | 92.4 |
| C-C | [CH2]OCP(C)c1ccc[nH]1 + [CH2]Cc1ccc([Si](C)(C)C)cc1 | 92.4 |
| C-Si | C[Si](C)c1ccc(CCCOCP(C)c2ccc[nH]2)cc1 + [CH3] (methyl radical) | 91.6 |
| C-H | CP(COCC[CH]c1ccc([Si](C)(C)C)cc1)c1ccc[nH]1 + [H] (hydrogen atom) | 89.3 |
| C-O | [CH2]P(C)c1ccc[nH]1 + C[Si](C)(C)c1ccc(CCC[O])cc1 | 85.1 |
| C-C | [CH2]COCP(C)c1ccc[nH]1 + [CH2]c1ccc([Si](C)(C)C)cc1 | 82.6 |
| C-O | CP(C[O])c1ccc[nH]1 + [CH2]CCc1ccc([Si](C)(C)C)cc1 | 82.1 |
| C-P | [CH3] (methyl radical) + C[Si](C)(C)c1ccc(CCCOC[P]c2ccc[nH]2)cc1 | 71.5 |
| C-P | C[P]c1ccc[nH]1 + [CH2]OCCCc1ccc([Si](C)(C)C)cc1 | 69.0 |

CP(CS(C)(=O)=O)C1(Cc2nnon2)CCC1:

| bond | radicals formed | enthalpy of homolysis (kcal/mol) |
| --- | --- | --- |
| C-C | [CH2]C1(P(C)CS(C)(=O)=O)CCC1 + [c]1nnon1 | 113.4 |
| C-H | [CH2]S(=O)(=O)CP(C)C1(Cc2nnon2)CCC1 + [H] (hydrogen atom) | 104.6 |
| C-H | CP(CS(C)(=O)=O)C1(Cc2nnon2)C[CH]C1 + [H] (hydrogen atom) | 99.5 |
| C-H | CP(CS(C)(=O)=O)C1(Cc2nnon2)[CH]CC1 + [H] (hydrogen atom) | 99.0 |
| C-H | [CH2]P(CS(C)(=O)=O)C1(Cc2nnon2)CCC1 + [H] (hydrogen atom) | 97.7 |
| C-H | CP([CH]S(C)(=O)=O)C1(Cc2nnon2)CCC1 + [H] (hydrogen atom) | 94.1 |
| C-H | CP(CS(C)(=O)=O)C1([CH]c2nnon2)CCC1 + [H] (hydrogen atom) | 87.8 |
| C-P | C[P]C1(Cc2nnon2)CCC1 + [CH2]S(C)(=O)=O | 76.4 |
| C-C | CP(CS(C)(=O)=O)[C]1CCC1 + [CH2]c1nnon1 | 76.3 |
| C-P | [CH3] (methyl radical) + CS(=O)(=O)C[P]C1(Cc2nnon2)CCC1 | 73.3 |
| C-S | CP(C[S](=O)=O)C1(Cc2nnon2)CCC1 + [CH3] (methyl radical) | 72.7 |
| C-P | C[P]CS(C)(=O)=O + C1C[C](Cc2nnon2)C1 | 70.9 |
| C-S | [CH2]P(C)C1(Cc2nnon2)CCC1 + C[S](=O)=O | 66.9 |

CP(CS(C)(=O)=O)C1(Cl)CCC(C(=O)O)Cc2[nH]nnc21:

| bond | radicals formed | enthalpy of homolysis (kcal/mol) |
| --- | --- | --- |
| O-H | CP(CS(C)(=O)=O)C1(Cl)CCC(C([O])=O)Cc2[nH]nnc21 + [H] (hydrogen atom) | 110.7 |
| C-O | CP(CS(C)(=O)=O)C1(Cl)CCC([C]=O)Cc2[nH]nnc21 + [OH] (hydroxyl radical) | 110.1 |
| N-H | CP(CS(C)(=O)=O)C1(Cl)CCC(C(=O)O)CC2=C1N=N[N]2 + [H] (hydrogen atom) | 105.2 |
| C-H | [CH2]S(=O)(=O)CP(C)C1(Cl)CCC(C(=O)O)Cc2[nH]nnc21 + [H] (hydrogen atom) | 104.3 |
| C-H | [CH2]P(CS(C)(=O)=O)C1(Cl)CCC(C(=O)O)Cc2[nH]nnc21 + [H] (hydrogen atom) | 99.7 |
| C-H | CP(CS(C)(=O)=O)C1(Cl)C[CH]C(C(=O)O)Cc2[nH]nnc21 + [H] (hydrogen atom) | 99.2 |
| C-H | CP([CH]S(C)(=O)=O)C1(Cl)CCC(C(=O)O)Cc2[nH]nnc21 + [H] (hydrogen atom) | 98.8 |
| C-H | CP(CS(C)(=O)=O)C1(Cl)[CH]CC(C(=O)O)Cc2[nH]nnc21 + [H] (hydrogen atom) | 98.4 |
| C-H | CP(CS(C)(=O)=O)C1(Cl)CCC(C(=O)O)[CH]c2[nH]nnc21 + [H] (hydrogen atom) | 92.3 |
| C-C | CP(CS(C)(=O)=O)C1(Cl)CC[CH]Cc2[nH]nnc21 + O=[C]O | 92.2 |
| C-H | CP(CS(C)(=O)=O)C1(Cl)CC[C](C(=O)O)Cc2[nH]nnc21 + [H] (hydrogen atom) | 91.4 |
| C-P | C[P]C1(Cl)CCC(C(=O)O)Cc2[nH]nnc21 + [CH2]S(C)(=O)=O | 80.0 |
| C-P | [CH3] (methyl radical) + CS(=O)(=O)C[P]C1(Cl)CCC(C(=O)O)Cc2[nH]nnc21 | 76.9 |
| C-S | CP(C[S](=O)=O)C1(Cl)CCC(C(=O)O)Cc2[nH]nnc21 + [CH3] (methyl radical) | 74.4 |
| C-Cl | CP(CS(C)(=O)=O)[C]1CCC(C(=O)O)Cc2[nH]nnc21 + [Cl] (chlorine atom) | 73.2 |
| C-S | [CH2]P(C)C1(Cl)CCC(C(=O)O)Cc2[nH]nnc21 + C[S](=O)=O | 71.6 |
| C-P | C[P]CS(C)(=O)=O + O=C(O)C1CC[C](Cl)c2nn[nH]c2C1 | 65.9 |